# Heats of reaction (computed, isolated molecules, 298.15 K, ±3 kJ/mol)

reaction: type; reaction enthalpy (kJ/mol); ΔG (kJ/mol)
- CSC(C)CCC(C)=O + OO → CC(=O)CCC(C)S(C)=O + O: oxidation of the sulfur atom with hydrogen peroxide; -218; -215
- CSC(C)CCC(C)=O + C → CC(C)=O + CCC(C)SC: exchange of groups with methane; 19; 4
- CSC(C)CCC(C)=O + ClCl → CC(=O)CCC(C)SCCl + Cl: chlorination of a saturated carbon; -116; -116
- CSC(C)CCC(C)=O + CN → CN=C(C)CCC(C)SC + O: imine formation with methylamine; 7; 8
- CSC(C)CCC(C)=O + ClCl → CSC(C)CCC(=O)CCl + Cl: chlorination of a saturated carbon; -107; -104
- CSC(C)CCC(C)=O + O → CSC(C)CCC(C)(O)O: hydration of the carbonyl group; -17; 31
- CSC(C)CCC(C)=O + C#N → CSC(C)CCC(C)(O)C#N: addition of hydrogen cyanide to the carbonyl group; -39; 7
- CSC(C)CCC(C)=O + NO → CSC(C)CCC(C)=NO + O: oxime formation; -38; -32
- CSC(C)CCC(N)=O + ClCl → CSC(C)(Cl)CCC(N)=O + Cl: chlorination of a saturated carbon; -129; -123
- CSC(C)CCC(N)=O + ClCl → CSC(C)C(Cl)CC(N)=O + Cl: chlorination of a saturated carbon; -126; -121
- CSC(C)CCC(N)=O + O → CSC(C)CCC(=O)O + N: hydrolysis of the C(=O)-N bond; 5; 3
- CSC(C)CCC(N)=O + C → CCC(N)=O + CSC(C)C: exchange of groups with methane; 17; 1
- CSC(C)CCC(N)=O + OO → CC(CCC(N)=O)S(C)=O + O: oxidation of the sulfur atom with hydrogen peroxide; -224; -215
- CSC(C)CCC1CC1 + ClCl → CSC(C)CCC1(Cl)CC1 + Cl: chlorination of a saturated carbon; -130; -128
- CSC(C)CCC1CC1 + OO → CC(CCC1CC1)S(C)=O + O: oxidation of the sulfur atom with hydrogen peroxide; -219; -214
- CSC(C)CCC1CC1 + [H][H] → CCCCCC(C)SC: opening of the three-membered ring with hydrogen; -149; -118
- CSC(C)CCC1CC1 + [H][H] → CSC(C)CCC(C)C: opening of the three-membered ring with hydrogen; -156; -122
- CSC(C)CCC1CC1 + C → CCCC1CC1 + CCSC: exchange of groups with methane; 19; 7
- CSC(C)CCC1CC1 + ClCl → CC(CCC1CC1)SCCl + Cl: chlorination of a saturated carbon; -116; -114